## Computed electron affinities of radicals (isolated molecules, 298.15 K, ±2 kJ/mol)

radical: anion, electron affinity (kJ/mol)
- N#Cc1cc([S])n[nH]1: N#Cc1cc([S-])n[nH]1, 266
- [NH]C(=O)c1cc(Br)[nH]n1: [NH-]C(=O)c1cc(Br)[nH]n1, 295
- [NH]C(=O)c1cc(C(=O)O)[nH]n1: [NH-]C(=O)c1cc(C(=O)O)[nH]n1, 301
- NC(=O)C1=CC(c2ccccc2)=N[N]1: NC(=O)c1cc(-c2ccccc2)n[n-]1, 329
- [NH]C(=O)c1cc(-c2ccccc2)n[nH]1: [NH-]C(=O)c1cc(-c2ccccc2)n[nH]1, 338
- N#CC1=N[N]C(C2CC2)=C1: N#Cc1cc(C2CC2)[n-]n1, 339
- N#CC1=CC(S)=N[N]1: N#Cc1cc(S)n[n-]1, 350
- [NH]C(=O)c1cc(Br)n[nH]1: [NH-]C(=O)c1cc(Br)n[nH]1, 352
- [NH]C(=O)c1cc(C(F)(F)F)n[nH]1: [NH-]C(=O)c1cc(C(F)(F)F)n[nH]1, 363
- NC(=O)C1=CC(Br)=N[N]1: NC(=O)c1cc(Br)n[n-]1, 364
- NC(=O)C1=N[N]C(Br)=C1: NC(=O)c1cc(Br)[n-]n1, 364
- N#CC1=N[N]C(CN)=C1: N#Cc1cc(CN)[n-]n1, 366
- N#Cc1cc(C([NH])=O)[nH]n1: N#Cc1cc(C([NH-])=O)[nH]n1, 377
- N#CC1=N[N]C(F)=C1: N#Cc1cc(F)[n-]n1, 383
- N#CC1=CC(Cl)=N[N]1: N#Cc1cc(Cl)n[n-]1, 390
- NC(=O)C1=N[N]C(C(=O)O)=C1: NC(=O)c1cc(C(=O)O)[n-]n1, 396
- NC(=O)C1=CC(C(F)(F)F)=N[N]1: NC(=O)c1cc(C(F)(F)F)n[n-]1, 409
- NC(=O)c1cc(C([O])=O)[nH]n1: NC(=O)c1cc(C(=O)[O-])[nH]n1, 414
- N#CC1=N[N]C(C(N)=O)=C1: N#Cc1cc(C(N)=O)[n-]n1, 416
- N#CC1=N[N]C(C=O)=C1: N#Cc1cc(C=O)[n-]n1, 432